Computed conformers of O=CN1CCC(C2CC2)CC1 (isolated molecules, atoms numbered as in the SMILES, hydrogens last, from a machine-learned potential, ±0.1 kcal/mol):

conformer: shape, energy above the lowest (kcal/mol)
1: O1-C2-N3-C4 -2°; C5-C6-C7-C8 83°, 0.00
2: O1-C2-N3-C4 -2°; C5-C6-C7-C8 -45°, 1.63
3: O1-C2-N3-C4 -177°; C5-C6-C7-C8 43°, 1.72
4: O1-C2-N3-C4 176°; C5-C6-C7-C8 151°, 5.60
5: O1-C2-N3-C4 -1°; C5-C6-C7-C8 155°, 5.64